Computed enthalpies of isomers (isolated molecules, 298.15 K):

**C8H12N2O3 (±2 kJ/mol)**

isomer,relative enthalpy (kJ/mol)
CC(=O)NC/C=C/C(=O)CC(N)=O,0.0
CC(=O)OCN(C)C(=O)CCC#N,14.8
CC(=O)C[C@@](N)(C#N)COC(C)=O,39.6
C=C[C@@H](N/C=C\CC(C)=O)[N+](=O)[O-],408.6
O=C1C[C@@H](C2CC2)CCN1[N+](=O)[O-],422.4

**C3H4F2N2O2 (±0.8 kJ/mol)**

isomer,relative enthalpy (kJ/mol)
O=[N+]([O-])[C@@H]1C[N@@]1C(F)F,0.0
O=[N+]([O-])[C@@H]1C[N@]1C(F)F,13.1

**C9H18S (±0.8 kJ/mol)**

isomer,relative enthalpy (kJ/mol)
CC(C)[C@@H]1CCCC[C@H]1S,0.0
CC(C)[C@@H]1CCCC[C@@H]1S,2.1

**C9H11BF5NO5 (±1.3 kJ/mol)**

isomer,relative enthalpy (kJ/mol)
O=C[C@@]1(B(O)OC(F)F)C[C@@H]2N[C@]2(OC(F)(F)F)CCO1,0.0
O=C[C@@]1(B(O)OC(F)F)C[C@H]2N[C@@]2(OC(F)(F)F)CCO1,14.1

**C11H15ClN4O3 (±1.2 kJ/mol)**

isomer,relative enthalpy (kJ/mol)
NC(=O)[C@@]1(Cl)CCC[C@H](C(=O)Oc2nnc[nH]2)CC1,0.0
NC(=O)[C@@]1(Cl)CCC[C@@H](C(=O)Oc2nnc[nH]2)CC1,1.0

**C8H20O2Si (±2 kJ/mol)**

isomer,relative enthalpy (kJ/mol)
CC(C)C(O)(O)C[Si](C)(C)C,0.0
CCC[C@@H](O)[C@H](O)[Si](C)(C)C,65.7
CCC[C@@](O)(OC)[Si](C)(C)C,89.6
COC[C@@H](CO)C[Si](C)(C)C,110.1

**C4H9N3O2 (±1.7 kJ/mol)**

isomer,relative enthalpy (kJ/mol)
CNC(=O)NCC(N)=O,0.0
NC(=O)CNCC(N)=O,34.7
NCN(C=O)CC(N)=O,45.9
NCNC(=O)NCC=O,94.3

**C7H10OS (±0.8 kJ/mol)**

isomer,relative enthalpy (kJ/mol)
C=CS[C@@H](C=C)[C@H]1CO1,0.0
C=CS[C@@H](C=C)[C@@H]1CO1,1.9